**Vibrations (calculated, gas phase, harmonic)**

O=C(Nc1ccc2c(c1)ncn2B(O)O)C1(Br)CC1, C11H11BBrN3O3:

Vibrational wavenumbers, cm⁻¹: 14, 30, 47, 66, 70, 90, 110, 182, 188, 229, 245, 291, 295, 314, 326, 356, 366, 381, 388, 400, 440, 491, 511, 564, 596, 606, 615, 653, 655, 679, 734, 748, 770, 784, 796, 843, 847, 873, 905, 921, 929, 939, 954, 970, 979, 984, 989, 1071, 1073, 1100, 1140, 1164, 1190, 1205, 1210, 1227, 1245, 1303, 1311, 1326, 1340, 1387, 1443, 1450, 1467, 1476, 1485, 1518, 1552, 1593, 1645, 1676, 1727, 3156, 3157, 3187, 3229, 3253, 3256, 3258, 3263, 3599, 3898, 3908
Zero-point energy: 139.6 kcal/mol
Entropy at 298.15 K (vibrations below 60 cm^-1 counted as 60): 561.6 J/(mol K)
Rotational constants (GHz): 0.893, 0.109, 0.098

O=C(Nc1ccc2c(n1)CCC2)c1ccccn1, C14H13N3O:

Vibrational wavenumbers, cm⁻¹: 32, 40, 74, 75, 131, 153, 183, 196, 240, 249, 323, 335, 410, 424, 431, 454, 494, 539, 585, 603, 629, 639, 701, 712, 747, 757, 765, 765, 795, 831, 860, 870, 895, 918, 925, 926, 962, 988, 989, 1016, 1022, 1024, 1062, 1063, 1108, 1112, 1149, 1154, 1164, 1176, 1210, 1240, 1248, 1269, 1272, 1310, 1311, 1321, 1328, 1347, 1364, 1445, 1469, 1479, 1486, 1493, 1503, 1510, 1578, 1620, 1635, 1642, 1646, 1744, 3030, 3036, 3057, 3093, 3110, 3120, 3182, 3183, 3197, 3214, 3227, 3253, 3554
Zero-point energy: 156.4 kcal/mol
Entropy at 298.15 K (vibrations below 60 cm^-1 counted as 60): 499.9 J/(mol K)
Rotational constants (GHz): 1.430, 0.176, 0.158

O=C(Nc1ccc2c(n1)CCNC2)Nc1nnsn1, C10H11N7OS:

Vibrational wavenumbers, cm⁻¹: 26, 33, 58, 68, 88, 114, 140, 159, 240, 246, 280, 286, 323, 357, 396, 440, 442, 460, 478, 537, 556, 568, 593, 632, 638, 683, 693, 738, 747, 761, 765, 769, 825, 826, 857, 868, 892, 920, 942, 967, 987, 1024, 1032, 1051, 1089, 1092, 1141, 1166, 1187, 1210, 1221, 1227, 1256, 1266, 1294, 1302, 1324, 1327, 1340, 1366, 1424, 1451, 1471, 1483, 1501, 1502, 1510, 1516, 1582, 1607, 1641, 1648, 1781, 2932, 2944, 3049, 3072, 3097, 3102, 3173, 3261, 3526, 3542, 3629
Zero-point energy: 142.6 kcal/mol
Entropy at 298.15 K (vibrations below 60 cm^-1 counted as 60): 531.7 J/(mol K)
Rotational constants (GHz): 0.792, 0.151, 0.127

O=C(Nc1ccc2cccc(F)c2c1)c1scnc1OC(F)F, C15H9F3N2O2S:

Vibrational wavenumbers, cm⁻¹: 16, 27, 34, 46, 55, 70, 101, 121, 161, 173, 181, 211, 237, 254, 274, 333, 346, 360, 403, 424, 471, 482, 501, 514, 531, 537, 553, 559, 572, 607, 647, 668, 695, 702, 728, 736, 754, 761, 786, 793, 828, 837, 855, 892, 898, 902, 923, 965, 969, 982, 1035, 1056, 1084, 1106, 1138, 1160, 1170, 1180, 1191, 1233, 1242, 1265, 1274, 1290, 1312, 1367, 1391, 1398, 1408, 1421, 1427, 1442, 1477, 1510, 1542, 1586, 1606, 1633, 1659, 1687, 1731, 3168, 3180, 3184, 3192, 3203, 3217, 3237, 3263, 3596
Zero-point energy: 138.3 kcal/mol
Entropy at 298.15 K (vibrations below 60 cm^-1 counted as 60): 596.4 J/(mol K)
Rotational constants (GHz): 0.458, 0.114, 0.092